**Deprotonation enthalpies, computed (isolated molecules, 298.15 K, ±2 kJ/mol)**

**CC(c1cccnc1)c1c[nH]c(C(CO)[N+](=O)[O-])c1**

{"ion_formed": "CC(c1cccnc1)c1c[nH]c([C-](CO)[N+](=O)[O-])c1", "atom": "C", "deprotonation_enthalpy_kj_per_mol": 1373.5}
{"ion_formed": "CC(c1cccnc1)c1c[n-]c(C(CO)[N+](=O)[O-])c1", "atom": "N", "deprotonation_enthalpy_kj_per_mol": 1405.0}

**CC(=O)Nc1cc(C(C)=O)no1**

{"ion_formed": "CC(=O)[N-]c1cc(C(C)=O)no1", "atom": "N", "deprotonation_enthalpy_kj_per_mol": 1386.4}
{"ion_formed": "[CH2-]C(=O)Nc1cc(C(C)=O)no1", "atom": "C", "deprotonation_enthalpy_kj_per_mol": 1488.4}
{"ion_formed": "[CH2-]C(=O)c1cc(NC(C)=O)on1", "atom": "C", "deprotonation_enthalpy_kj_per_mol": 1489.4}

**COC1COC(=O)C1**

{"ion_formed": "COC1[CH-]C(=O)OC1", "atom": "C", "deprotonation_enthalpy_kj_per_mol": 1501.3}

**CSC1CCCCC1CO**

{"ion_formed": "CSC1CCCCC1C[O-]", "atom": "O", "deprotonation_enthalpy_kj_per_mol": 1547.7}